Bond dissociation enthalpies of CC(c1nccnn1)c1cc(N(C=O)B(O)O)[nH]c1[N+](=O)[O-] (calculated, isolated molecules, 298.15 K, some bonds left out, ±0.03 eV):

bond: radicals formed | bond dissociation enthalpy (eV)
C-C: [CH3] (methyl radical) + O=CN(B(O)O)c1cc([CH]c2nccnn2)c([N+](=O)[O-])[nH]1 | 3.043
C-N: CC(c1nccnn1)c1cc([N]B(O)O)[nH]c1[N+](=O)[O-] + [CH]=O (formyl radical) | 3.418
C-H: C[C](c1nccnn1)c1cc(N(C=O)B(O)O)[nH]c1[N+](=O)[O-] + [H] (hydrogen atom) | 3.695
C-C: C[CH]c1cc(N(C=O)B(O)O)[nH]c1[N+](=O)[O-] + [c]1nccnn1 | 3.903
N-H: CC(C1=C([N+](=O)[O-])[N]C(N(C=O)B(O)O)=C1)c1nccnn1 + [H] (hydrogen atom) | 4.205
C-H: CC(c1nccnn1)c1cc(N([C]=O)B(O)O)[nH]c1[N+](=O)[O-] + [H] (hydrogen atom) | 4.228
C-C: C[CH]c1nccnn1 + O=CN(B(O)O)c1c[c]c([N+](=O)[O-])[nH]1 | 4.393
C-H: [CH2]C(c1nccnn1)c1cc(N(C=O)B(O)O)[nH]c1[N+](=O)[O-] + [H] (hydrogen atom) | 4.465
C-H: CC(c1n[c]cnn1)c1cc(N(C=O)B(O)O)[nH]c1[N+](=O)[O-] + [H] (hydrogen atom) | 4.560
B-N: CC(c1nccnn1)c1cc([N]C=O)[nH]c1[N+](=O)[O-] + O[B]O | 4.668
C-H: CC(c1nc[c]nn1)c1cc(N(C=O)B(O)O)[nH]c1[N+](=O)[O-] + [H] (hydrogen atom) | 4.745
O-H: CC(c1nccnn1)c1cc(N(C=O)B([O])O)[nH]c1[N+](=O)[O-] + [H] (hydrogen atom) | 4.779
C-H: CC(c1nccnn1)c1[c]c(N(C=O)B(O)O)[nH]c1[N+](=O)[O-] + [H] (hydrogen atom) | 5.146
C-N: CC(c1nccnn1)c1c[c][nH]c1[N+](=O)[O-] + O=C[N]B(O)O | 5.238
B-O: CC(c1nccnn1)c1cc(N([B]O)C=O)[nH]c1[N+](=O)[O-] + [OH] (hydroxyl radical) | 6.475